Vibrations, computed (isolated molecules, harmonic):

NC/C=C\CCO, C5H11NO:

Frequencies (harmonic, cm-1): 88, 134, 164, 197, 258, 299, 336, 446, 555, 594, 668, 745, 853, 892, 900, 943, 995, 1009, 1046, 1075, 1123, 1130, 1188, 1226, 1274, 1282, 1316, 1352, 1388, 1408, 1445, 1482, 1495, 1531, 1532, 1650, 1705, 3004, 3025, 3036, 3048, 3077, 3088, 3146, 3172, 3485, 3573, 3581
Zero-point energy: 424.4 kJ/mol
Entropy at 298.15 K (vibrations below 60 cm^-1 counted as 60): 363.4 J/(mol K)
Rotational constants (GHz): 3.603, 2.026, 1.501

NC/C=C/CO, C4H9NO:

Frequencies (harmonic, cm-1): 62, 143, 151, 219, 280, 323, 422, 460, 519, 819, 860, 899, 969, 1002, 1025, 1065, 1124, 1154, 1170, 1218, 1281, 1317, 1338, 1373, 1422, 1428, 1511, 1514, 1658, 1724, 2997, 3025, 3063, 3098, 3145, 3150, 3505, 3594, 3838
Zero-point energy: 346.1 kJ/mol
Entropy at 298.15 K (vibrations below 60 cm^-1 counted as 60): 354.2 J/(mol K)
Rotational constants (GHz): 10.602, 1.371, 1.298

NC/C=C/COC(F)(F)F, C5H8F3NO:

Frequencies (harmonic, cm-1): 22, 40, 99, 114, 152, 191, 231, 283, 327, 439, 448, 466, 519, 617, 626, 689, 807, 854, 892, 922, 1000, 1001, 1043, 1072, 1137, 1162, 1185, 1187, 1258, 1268, 1296, 1313, 1324, 1350, 1422, 1440, 1510, 1521, 1660, 1735, 2997, 3058, 3062, 3117, 3153, 3164, 3509, 3598
Zero-point energy: 360.5 kJ/mol
Entropy at 298.15 K (vibrations below 60 cm^-1 counted as 60): 427.8 J/(mol K)
Rotational constants (GHz): 3.570, 0.444, 0.433

NC/C=C/P(=O)(O)O, C3H8NO3P:

Frequencies (harmonic, cm-1): 62, 94, 124, 172, 220, 222, 247, 292, 346, 359, 430, 456, 489, 587, 739, 825, 865, 887, 915, 929, 954, 1022, 1037, 1046, 1150, 1185, 1227, 1315, 1328, 1389, 1391, 1475, 1668, 1688, 3037, 3072, 3150, 3172, 3508, 3595, 3841, 3847
Zero-point energy: 325.1 kJ/mol
Entropy at 298.15 K (vibrations below 60 cm^-1 counted as 60): 406.7 J/(mol K)
Rotational constants (GHz): 3.560, 0.858, 0.818

NCC/C=C/C(=O)O, C5H9NO2:

Frequencies (harmonic, cm-1): 41, 77, 136, 139, 212, 247, 344, 376, 441, 509, 607, 652, 732, 837, 851, 897, 914, 944, 1006, 1023, 1119, 1122, 1162, 1179, 1226, 1296, 1315, 1342, 1363, 1403, 1428, 1481, 1522, 1659, 1712, 1799, 2981, 3040, 3084, 3102, 3150, 3201, 3504, 3592, 3776
Zero-point energy: 374.1 kJ/mol
Entropy at 298.15 K (vibrations below 60 cm^-1 counted as 60): 389.5 J/(mol K)
Rotational constants (GHz): 4.636, 0.860, 0.844

NCC/C=C/C(F)F, C5H9F2N:

Frequencies (harmonic, cm-1): 34, 79, 108, 147, 224, 248, 331, 382, 418, 504, 530, 609, 822, 836, 897, 911, 993, 1004, 1068, 1083, 1119, 1146, 1174, 1180, 1224, 1302, 1324, 1342, 1364, 1374, 1426, 1434, 1482, 1523, 1658, 1733, 2974, 3044, 3084, 3100, 3103, 3128, 3182, 3507, 3595
Zero-point energy: 369.4 kJ/mol
Entropy at 298.15 K (vibrations below 60 cm^-1 counted as 60): 392.3 J/(mol K)
Rotational constants (GHz): 4.363, 0.847, 0.745